Dissociation curves, calculated (gas phase, molecules kept rigid in the shapes that they have in contact, zero with the same shapes far apart, ±0.4 kJ/mol)

CP(C)[C@@H](F)Cl and C#N (hydrogen cyanide), P···C

{"distance_angstrom": 3.03, "energy_kj_per_mol": -10.1}
{"distance_angstrom": 3.23, "energy_kj_per_mol": -15.4}
{"distance_angstrom": 3.43, "energy_kj_per_mol": -16.6}
{"distance_angstrom": 3.63, "energy_kj_per_mol": -15.9}
{"distance_angstrom": 3.83, "energy_kj_per_mol": -14.3}
{"distance_angstrom": 4.13, "energy_kj_per_mol": -11.5}
{"distance_angstrom": 4.43, "energy_kj_per_mol": -9.0}
{"distance_angstrom": 4.93, "energy_kj_per_mol": -5.9}
{"distance_angstrom": 5.43, "energy_kj_per_mol": -3.9}
{"distance_angstrom": 6.43, "energy_kj_per_mol": -1.9}
{"distance_angstrom": 7.43, "energy_kj_per_mol": -1.0}
{"distance_angstrom": 9.43, "energy_kj_per_mol": -0.4}

c1ccsc1 (thiophene) and CF (fluoromethane), S···C

{"distance_angstrom": 3.36, "energy_kj_per_mol": -4.9}
{"distance_angstrom": 3.56, "energy_kj_per_mol": -9.0}
{"distance_angstrom": 3.76, "energy_kj_per_mol": -10.0}
{"distance_angstrom": 3.96, "energy_kj_per_mol": -9.4}
{"distance_angstrom": 4.16, "energy_kj_per_mol": -8.3}
{"distance_angstrom": 4.46, "energy_kj_per_mol": -6.5}
{"distance_angstrom": 4.76, "energy_kj_per_mol": -4.9}
{"distance_angstrom": 5.26, "energy_kj_per_mol": -3.0}
{"distance_angstrom": 5.76, "energy_kj_per_mol": -1.9}
{"distance_angstrom": 6.76, "energy_kj_per_mol": -0.8}
{"distance_angstrom": 7.76, "energy_kj_per_mol": -0.4}
{"distance_angstrom": 9.76, "energy_kj_per_mol": -0.1}

O[C@@H](Cl)CCCl and c1ccoc1 (furan), Cl···C

{"distance_angstrom": 3.26, "energy_kj_per_mol": -12.6}
{"distance_angstrom": 3.46, "energy_kj_per_mol": -22.7}
{"distance_angstrom": 3.66, "energy_kj_per_mol": -25.0}
{"distance_angstrom": 3.86, "energy_kj_per_mol": -23.7}
{"distance_angstrom": 4.06, "energy_kj_per_mol": -20.9}
{"distance_angstrom": 4.36, "energy_kj_per_mol": -16.3}
{"distance_angstrom": 4.66, "energy_kj_per_mol": -12.3}
{"distance_angstrom": 5.16, "energy_kj_per_mol": -7.6}
{"distance_angstrom": 5.66, "energy_kj_per_mol": -4.8}
{"distance_angstrom": 6.66, "energy_kj_per_mol": -2.2}
{"distance_angstrom": 7.66, "energy_kj_per_mol": -1.2}
{"distance_angstrom": 9.66, "energy_kj_per_mol": -0.4}

[SH-] (hydrosulfide) and N#N (nitrogen), S···N

{"distance_angstrom": 3.03, "energy_kj_per_mol": -5.3}
{"distance_angstrom": 3.23, "energy_kj_per_mol": -8.8}
{"distance_angstrom": 3.43, "energy_kj_per_mol": -9.6}
{"distance_angstrom": 3.63, "energy_kj_per_mol": -9.2}
{"distance_angstrom": 3.83, "energy_kj_per_mol": -8.3}
{"distance_angstrom": 4.13, "energy_kj_per_mol": -6.7}
{"distance_angstrom": 4.43, "energy_kj_per_mol": -5.3}
{"distance_angstrom": 4.93, "energy_kj_per_mol": -3.6}
{"distance_angstrom": 5.43, "energy_kj_per_mol": -2.5}
{"distance_angstrom": 6.43, "energy_kj_per_mol": -1.3}
{"distance_angstrom": 7.43, "energy_kj_per_mol": -0.8}
{"distance_angstrom": 9.43, "energy_kj_per_mol": -0.4}

N#CCBr and COC (dimethyl ether), Br···C

{"distance_angstrom": 3.57, "energy_kj_per_mol": -11.5}
{"distance_angstrom": 3.77, "energy_kj_per_mol": -22.6}
{"distance_angstrom": 3.97, "energy_kj_per_mol": -25.1}
{"distance_angstrom": 4.17, "energy_kj_per_mol": -23.7}
{"distance_angstrom": 4.37, "energy_kj_per_mol": -20.9}
{"distance_angstrom": 4.67, "energy_kj_per_mol": -16.2}
{"distance_angstrom": 4.97, "energy_kj_per_mol": -12.2}
{"distance_angstrom": 5.47, "energy_kj_per_mol": -7.6}
{"distance_angstrom": 5.97, "energy_kj_per_mol": -4.8}
{"distance_angstrom": 6.97, "energy_kj_per_mol": -2.1}
{"distance_angstrom": 7.97, "energy_kj_per_mol": -1.1}
{"distance_angstrom": 9.97, "energy_kj_per_mol": -0.4}

C1=CNC=CC1 and Br (hydrogen bromide), C···Br

{"distance_angstrom": 3.30, "energy_kj_per_mol": -10.9}
{"distance_angstrom": 3.50, "energy_kj_per_mol": -19.0}
{"distance_angstrom": 3.70, "energy_kj_per_mol": -20.9}
{"distance_angstrom": 3.90, "energy_kj_per_mol": -19.9}
{"distance_angstrom": 4.10, "energy_kj_per_mol": -17.6}
{"distance_angstrom": 4.40, "energy_kj_per_mol": -13.7}
{"distance_angstrom": 4.70, "energy_kj_per_mol": -10.3}
{"distance_angstrom": 5.20, "energy_kj_per_mol": -6.3}
{"distance_angstrom": 5.70, "energy_kj_per_mol": -3.9}
{"distance_angstrom": 6.70, "energy_kj_per_mol": -1.6}
{"distance_angstrom": 7.70, "energy_kj_per_mol": -0.8}
{"distance_angstrom": 9.70, "energy_kj_per_mol": -0.2}